# Reaction enthalpies from bond strengths, computed (isolated molecules, 298.15 K, bond dissociation enthalpies in kJ/mol, ±2 kJ/mol)

CC(C)(C)c1cscc1CO + Br -> CBr + CC(C)c1cscc1CO; broken C-C in CC(C)(C)c1cscc1CO 317, Br-H in Br 365; formed C-Br in CBr 294, C-H in CC(C)c1cscc1CO 370; ΔH 682 - 664 = 18 kJ/mol